Calculated deprotonation enthalpies of CC(C)c1cnccc1N (isolated molecules, 298.15 K, from a machine-learned potential, ±0.5 kcal/mol)

| ion formed | atom | deprotonation enthalpy (kcal/mol) |
| --- | --- | --- |
| CC(C)c1cnccc1[NH-] | N | 355.3 |